## Vibrations, calculated (isolated molecules, harmonic)

### CS(=O)(=O)CO/C=C/c1ccc(N)cc1, C10H13NO3S

Vibrational wavenumbers, cm⁻¹: 18, 29, 38, 61, 111, 155, 167, 182, 216, 246, 268, 276, 316, 332, 365, 406, 412, 416, 448, 495, 520, 542, 577, 632, 653, 694, 730, 795, 811, 819, 829, 848, 872, 933, 941, 956, 971, 972, 996, 1032, 1052, 1094, 1146, 1164, 1186, 1200, 1225, 1293, 1307, 1316, 1332, 1336, 1355, 1359, 1365, 1382, 1456, 1465, 1466, 1471, 1559, 1626, 1657, 1674, 1714, 3046, 3064, 3140, 3167, 3169, 3170, 3171, 3180, 3184, 3188, 3202, 3567, 3669
Zero-point energy: 6.025 eV
Entropy at 298.15 K (vibrations below 60 cm^-1 counted as 60): 519.1 J/(mol K)
Rotational constants (GHz): 1.645, 0.184, 0.173

### C[S@](=O)/C=C/OCC1CC1, C7H12O2S

Vibrational wavenumbers, cm⁻¹: 43, 52, 95, 117, 131, 187, 220, 238, 301, 338, 365, 393, 435, 484, 578, 694, 760, 780, 820, 835, 857, 932, 949, 951, 972, 993, 1014, 1048, 1058, 1081, 1114, 1136, 1199, 1202, 1224, 1227, 1250, 1294, 1327, 1343, 1379, 1453, 1453, 1469, 1477, 1514, 1524, 1661, 3002, 3041, 3051, 3147, 3148, 3153, 3158, 3181, 3206, 3212, 3234, 3248
Zero-point energy: 4.944 eV
Entropy at 298.15 K (vibrations below 60 cm^-1 counted as 60): 443.3 J/(mol K)
Rotational constants (GHz): 3.441, 0.398, 0.380

### C[S@](=O)/C=C\OCC1CC1, C7H12O2S

Vibrational wavenumbers, cm⁻¹: 24, 39, 60, 91, 127, 225, 238, 246, 302, 325, 346, 372, 458, 504, 635, 689, 725, 775, 797, 819, 855, 918, 926, 954, 959, 972, 991, 1048, 1057, 1083, 1103, 1122, 1139, 1192, 1202, 1224, 1247, 1317, 1324, 1365, 1388, 1441, 1457, 1470, 1475, 1502, 1521, 1676, 3012, 3043, 3115, 3145, 3147, 3151, 3154, 3156, 3178, 3216, 3234, 3246
Zero-point energy: 4.930 eV
Entropy at 298.15 K (vibrations below 60 cm^-1 counted as 60): 446.7 J/(mol K)
Rotational constants (GHz): 2.748, 0.502, 0.469

### C[S@](=O)/C=C/OCC1CCC1, C8H14O2S

Vibrational wavenumbers, cm⁻¹: 35, 51, 78, 115, 133, 145, 192, 226, 244, 292, 332, 342, 389, 473, 507, 574, 677, 697, 760, 771, 780, 835, 907, 912, 941, 943, 949, 973, 978, 992, 996, 1113, 1123, 1129, 1157, 1208, 1216, 1249, 1252, 1258, 1263, 1273, 1279, 1319, 1327, 1346, 1394, 1416, 1453, 1470, 1485, 1492, 1509, 1521, 1664, 3001, 3041, 3048, 3059, 3068, 3070, 3074, 3120, 3130, 3140, 3148, 3158, 3206, 3214
Zero-point energy: 5.742 eV
Entropy at 298.15 K (vibrations below 60 cm^-1 counted as 60): 461.4 J/(mol K)
Rotational constants (GHz): 3.184, 0.321, 0.313

### C[S@](=O)/C=C\OCCCO, C6H12O3S

Vibrational wavenumbers, cm⁻¹: 42, 66, 97, 116, 126, 188, 235, 243, 260, 297, 333, 357, 397, 496, 531, 637, 658, 677, 714, 745, 825, 893, 936, 955, 960, 973, 996, 1055, 1073, 1109, 1134, 1152, 1220, 1265, 1275, 1331, 1334, 1372, 1388, 1411, 1426, 1437, 1458, 1474, 1476, 1507, 1513, 1668, 3017, 3027, 3038, 3045, 3072, 3084, 3122, 3150, 3152, 3164, 3225, 3630
Zero-point energy: 4.932 eV
Entropy at 298.15 K (vibrations below 60 cm^-1 counted as 60): 445.9 J/(mol K)
Rotational constants (GHz): 2.115, 0.714, 0.606

### C[S@](=O)/C=C/OCCO, C5H10O3S

Vibrational wavenumbers, cm⁻¹: 44, 58, 101, 110, 146, 222, 247, 267, 290, 335, 371, 403, 418, 491, 610, 702, 788, 852, 879, 925, 954, 979, 980, 1039, 1106, 1115, 1136, 1218, 1236, 1257, 1279, 1332, 1362, 1391, 1408, 1444, 1455, 1473, 1504, 1507, 1665, 3028, 3031, 3043, 3089, 3116, 3150, 3158, 3194, 3196, 3834
Zero-point energy: 4.150 eV
Entropy at 298.15 K (vibrations below 60 cm^-1 counted as 60): 432.8 J/(mol K)
Rotational constants (GHz): 4.149, 0.472, 0.458